**Bond lengths and angles, calculated (isolated molecules, atoms numbered as in the SMILES, hydrogens last)**

C=C[C@@H](OC/C=C/CCl)c1ccc(N)cc1

bond	length (Å)
C1=C2	1.331
C2-C3	1.497
C3-O4	1.428
O4-C5	1.411
C5-C6	1.501
C6=C7	1.332
C7-C8	1.485
C8-Cl9	1.802
C3-C10	1.512
C10:C11	1.392
C11:C12	1.388
C12:C13	1.395
C13-N14	1.397
C13:C15	1.397
C15:C16	1.388
C16:C10	1.394

angle	value (degrees)
C1-C2-C3	123.1
C2-C3-O4	106.5
C2-C3-C10	111.8
O4-C3-C10	111.4
C3-O4-C5	112.6
O4-C5-C6	113.1
C5-C6-C7	124.2
C6-C7-C8	122.9
C7-C8-Cl9	110.3
C3-C10-C11	120.6
C3-C10-C16	121.0
C11-C10-C16	118.4
C10-C11-C12	121.2
C11-C12-C13	120.3

C=C[C@@H](OC/C=C/CF)C1CC1

bond	length (Å)
C1=C2	1.331
C2-C3	1.500
C3-O4	1.420
O4-C5	1.406
C5-C6	1.491
C6=C7	1.331
C7-C8	1.487
C8-F9	1.394
C3-C10	1.509
C10-C11	1.501
C11-C12	1.506
C12-C10	1.499

angle	value (degrees)
C1-C2-C3	123.8
C2-C3-O4	110.9
C2-C3-C10	110.8
O4-C3-C10	107.7
C3-O4-C5	113.2
O4-C5-C6	110.0
C5-C6-C7	124.9
C6-C7-C8	122.4
C7-C8-F9	110.2
C3-C10-C11	120.1
C3-C10-C12	120.7
C11-C10-C12	60.3
C10-C11-C12	59.8
C11-C12-C10	59.9